Computed conformers (isolated molecules, atoms numbered as in the SMILES, hydrogens last, ±0.1 kcal/mol)

**CC(C)[C@H]1Oc2ccc(O)c(S(=O)(=O)Nc3cnsc3)c2[C@H]1N**

conformer: shape, relative energy (kcal/mol)
1: C1-C2-C4-O5 176°; C8-C9-O10-H34 -178°; C9-C11-S12-O13 -145°; C11-S12-N15-C16 -65°; S12-N15-C16-C17 -78°; hydrogen bond O10-H···O14 1.79 Å; hydrogen bond N15-H···N23 2.08 Å, 0.00
2: C1-C2-C4-O5 178°; C8-C9-O10-H34 168°; C9-C11-S12-O13 23°; C11-S12-N15-C16 -63°; S12-N15-C16-C17 94°; hydrogen bond O10-H···O13 1.80 Å, 1.94
3: C1-C2-C4-O5 -56°; C8-C9-O10-H34 -177°; C9-C11-S12-O13 -145°; C11-S12-N15-C16 -63°; S12-N15-C16-C17 119°; hydrogen bond O10-H···O14 1.79 Å; hydrogen bond N15-H···N23 2.08 Å, 2.52
4: C1-C2-C4-O5 176°; C8-C9-O10-H34 -177°; C9-C11-S12-O13 -140°; C11-S12-N15-C16 -174°; S12-N15-C16-C17 -131°; hydrogen bond O10-H···O14 1.79 Å; hydrogen bond N15-H···N23 2.00 Å, 3.57
5: C1-C2-C4-O5 66°; C8-C9-O10-H34 -177°; C9-C11-S12-O13 -20°; C11-S12-N15-C16 56°; S12-N15-C16-C17 -148°; hydrogen bond O10-H···O13 1.76 Å; hydrogen bond N15-H···N23 1.95 Å, 4.63

**CC(C)[C@H]1Oc2ccc(O)c(S(=O)(=O)Nc3cnsc3)c2[C@@H]1N**

1: C1-C2-C4-O5 63°; C8-C9-O10-H34 177°; C9-C11-S12-O13 142°; C11-S12-N15-C16 62°; S12-N15-C16-C17 -119°; hydrogen bond O10-H···O14 1.78 Å; hydrogen bond N15-H···N23 2.05 Å, 0.00
2: C1-C2-C4-O5 -61°; C8-C9-O10-H34 177°; C9-C11-S12-O13 10°; C11-S12-N15-C16 64°; S12-N15-C16-C17 81°; hydrogen bond O10-H···O13 1.79 Å; hydrogen bond N15-H···N23 2.05 Å, 0.26
3: C1-C2-C4-O5 60°; C8-C9-O10-H34 174°; C9-C11-S12-O13 -106°; C11-S12-N15-C16 -57°; S12-N15-C16-C17 153°; hydrogen bond O10-H···O14 1.77 Å; hydrogen bond N15-H···N23 1.97 Å, 3.09
4: C1-C2-C4-O5 -58°; C8-C9-O10-H34 174°; C9-C11-S12-O13 -108°; C11-S12-N15-C16 -56°; S12-N15-C16-C17 -33°; hydrogen bond O10-H···O14 1.77 Å; hydrogen bond N15-H···N23 1.98 Å, 4.66

**CON[C@H]1CCCCO[C@H]1[C@](Cl)(NCC(F)F)c1ncns1**

1: C1-O2-N3-C4 110°; O2-N3-C4-C5 56°; O9-C10-C11-Cl12 -172°; C10-C11-N13-C14 163°; C11-N13-C14-C15 168°, 0.00
2: C1-O2-N3-C4 112°; O2-N3-C4-C5 57°; O9-C10-C11-Cl12 -171°; C10-C11-N13-C14 180°; C11-N13-C14-C15 155°, 1.26
3: C1-O2-N3-C4 126°; O2-N3-C4-C5 55°; O9-C10-C11-Cl12 -77°; C10-C11-N13-C14 -177°; C11-N13-C14-C15 -170°; hydrogen bond N3-H···N19 2.30 Å, 3.97
4: C1-O2-N3-C4 124°; O2-N3-C4-C5 60°; O9-C10-C11-Cl12 -62°; C10-C11-N13-C14 50°; C11-N13-C14-C15 60°, 4.33
5: C1-O2-N3-C4 132°; O2-N3-C4-C5 55°; O9-C10-C11-Cl12 57°; C10-C11-N13-C14 173°; C11-N13-C14-C15 167°, 6.17

**CON[C@H]1CCCCO[C@@H]1[C@@](Cl)(NCC(F)F)c1ncns1**

1: C1-O2-N3-C4 -112°; O2-N3-C4-C5 176°; O9-C10-C11-Cl12 -71°; C10-C11-N13-C14 -169°; C11-N13-C14-C15 -168°; hydrogen bond N13-H···O9 2.10 Å, 0.00
2: C1-O2-N3-C4 121°; O2-N3-C4-C5 65°; O9-C10-C11-Cl12 -72°; C10-C11-N13-C14 179°; C11-N13-C14-C15 -108°, 0.88
3: C1-O2-N3-C4 108°; O2-N3-C4-C5 67°; O9-C10-C11-Cl12 50°; C10-C11-N13-C14 169°; C11-N13-C14-C15 164°, 2.01
4: C1-O2-N3-C4 135°; O2-N3-C4-C5 -73°; O9-C10-C11-Cl12 -89°; C10-C11-N13-C14 -179°; C11-N13-C14-C15 -178°, 3.05
5: C1-O2-N3-C4 135°; O2-N3-C4-C5 -76°; O9-C10-C11-Cl12 51°; C10-C11-N13-C14 -168°; C11-N13-C14-C15 -88°; hydrogen bond N3-H···N13 2.20 Å; hydrogen bond N13-H···O2 2.19 Å, 3.24